Calculated enthalpies of homolysis (isolated molecules, 298.15 K, some bonds left out, machine-learned potential, ±2 kJ/mol):

CN(C)Cn1ccnn1:

| bond | radicals formed | enthalpy of homolysis (kJ/mol) |
| --- | --- | --- |
| C-N | C[N]C + [CH2]n1ccnn1 | 324.7 |
| C-N | methyl radical, [CH3] + C[N]Cn1ccnn1 | 340.4 |
| C-N | [CH2]N(C)C + C1=CN=N[N]1 | 379.3 |
| C-H | CN(C)[CH]n1ccnn1 + hydrogen atom, [H] | 392.1 |
| C-H | [CH2]N(C)Cn1ccnn1 + hydrogen atom, [H] | 393.6 |
| C-H | CN(C)Cn1c[c]nn1 + hydrogen atom, [H] | 499.2 |
| C-H | CN(C)Cn1[c]cnn1 + hydrogen atom, [H] | 504.6 |

CN(C)c1[nH]cc(NN)c1Br:

| bond | radicals formed | enthalpy of homolysis (kJ/mol) |
| --- | --- | --- |
| N-N | CN(C)c1[nH]cc([NH])c1Br + amino radical, [NH2] | 204.7 |
| C-N | methyl radical, [CH3] + C[N]c1[nH]cc(NN)c1Br | 253.6 |
| N-H | CN(C)C1=C(Br)C(NN)=C[N]1 + hydrogen atom, [H] | 311.7 |
| N-H | CN(C)c1[nH]cc([N]N)c1Br + hydrogen atom, [H] | 313.2 |
| N-H | CN(C)c1[nH]cc(N[NH])c1Br + hydrogen atom, [H] | 334.0 |
| C-N | CN(C)c1[nH]c[c]c1Br + [NH]N | 369.5 |
| C-Br | CN(C)c1[c]c(NN)c[nH]1 + bromine atom, [Br] | 372.9 |
| C-H | [CH2]N(C)c1[nH]cc(NN)c1Br + hydrogen atom, [H] | 392.8 |
| C-N | C[N]C + NNc1c[nH][c]c1Br | 429.3 |
| C-H | CN(C)c1[nH][c]c(NN)c1Br + hydrogen atom, [H] | 458.6 |

CN(C)c1c(CCCP(C)c2cnn(C(N)=O)c2Cl)ccnc1N:

| bond | radicals formed | enthalpy of homolysis (kJ/mol) |
| --- | --- | --- |
| C-N | methyl radical, [CH3] + C[N]c1c(CCCP(C)c2cnn(C(N)=O)c2Cl)ccnc1N | 279.4 |
| C-P | CN(C)c1c(CCC[P]c2cnn(C(N)=O)c2Cl)ccnc1N + methyl radical, [CH3] | 301.7 |
| C-P | [CH2]CCc1ccnc(N)c1N(C)C + C[P]c1cnn(C(N)=O)c1Cl | 307.2 |
| C-C | [CH2]c1ccnc(N)c1N(C)C + [CH2]CP(C)c1cnn(C(N)=O)c1Cl | 329.8 |
| C-C | [CH2]Cc1ccnc(N)c1N(C)C + [CH2]P(C)c1cnn(C(N)=O)c1Cl | 362.1 |
| C-N | CN(C)c1c(CCCP(C)C2=C(Cl)[N]N=C2)ccnc1N + N[C]=O | 367.7 |
| C-H | CN(C)c1c([CH]CCP(C)c2cnn(C(N)=O)c2Cl)ccnc1N + hydrogen atom, [H] | 373.5 |
| N-H | CN(C)c1c(CCCP(C)c2cnn(C(N)=O)c2Cl)ccnc1[NH] + hydrogen atom, [H] | 382.2 |
| C-N | C[N]C + CP(CCCc1[c]c(N)ncc1)c1cnn(C(N)=O)c1Cl | 387.6 |
| C-H | [CH2]N(C)c1c(CCCP(C)c2cnn(C(N)=O)c2Cl)ccnc1N + hydrogen atom, [H] | 391.3 |
| C-H | CN(C)c1c(CC[CH]P(C)c2cnn(C(N)=O)c2Cl)ccnc1N + hydrogen atom, [H] | 393.7 |
| C-H | [CH2]P(CCCc1ccnc(N)c1N(C)C)c1cnn(C(N)=O)c1Cl + hydrogen atom, [H] | 409.3 |
| C-P | C[P]CCCc1ccnc(N)c1N(C)C + NC(=O)n1nc[c]c1Cl | 410.8 |
| C-H | CN(C)c1c(C[CH]CP(C)c2cnn(C(N)=O)c2Cl)ccnc1N + hydrogen atom, [H] | 411.1 |
| C-Cl | CN(C)c1c(CCCP(C)c2[c]n(C(N)=O)nc2)ccnc1N + chlorine atom, [Cl] | 412.8 |
| C-N | CN(C)c1[c]nccc1CCCP(C)c1cnn(C(N)=O)c1Cl + amino radical, [NH2] | 422.5 |
| C-C | CN(C)c1[c]ccnc1N + [CH2]CCP(C)c1cnn(C(N)=O)c1Cl | 422.5 |
| C-N | CN(C)c1c(CCCP(C)c2cnn([C]=O)c2Cl)ccnc1N + amino radical, [NH2] | 442.9 |
| C-H | CN(C)c1c(CCCP(C)c2cnn(C(N)=O)c2Cl)c[c]nc1N + hydrogen atom, [H] | 449.6 |
| C-H | CN(C)c1c(CCCP(C)c2cnn(C(N)=O)c2Cl)[c]cnc1N + hydrogen atom, [H] | 475.1 |
| C-H | CN(C)c1c(CCCP(C)c2[c]nn(C(N)=O)c2Cl)ccnc1N + hydrogen atom, [H] | 490.9 |